Relaxed molecules, computed positions (Å). Atoms in the order of the SMILES, hydrogens last

O=C=CC1CCC1:

O1: at (3.067, -1.658, 1.724)
C2: at (2.202, -1.448, 0.975)
C3: at (1.218, -1.194, 0.142)
C4: at (0.303, -0.023, 0.317)
C5: at (0.095, 0.954, -0.865)
C6: at (-1.379, 1.091, -0.424)
C7: at (-1.228, -0.256, 0.315)
H8: at (1.098, -1.872, -0.690)
H9: at (0.581, 0.541, 1.208)
H10: at (0.171, 0.420, -1.813)
H11: at (0.717, 1.845, -0.904)
H12: at (-2.136, 1.163, -1.201)
H13: at (-1.507, 1.914, 0.277)
H14: at (-1.481, -1.092, -0.336)
H15: at (-1.722, -0.386, 1.275)

C=CCC[C@H](N)O:

C1: at (0.058, 2.616, 0.204)
C2: at (0.864, 1.578, -0.029)
C3: at (1.003, 0.391, 0.873)
C4: at (0.659, -0.950, 0.221)
C5: at (-0.810, -1.112, -0.136)
N6: at (-1.077, -2.474, -0.495)
O7: at (-1.191, -0.259, -1.216)
H8: at (0.001, 3.452, -0.476)
H9: at (-0.559, 2.654, 1.094)
H10: at (1.466, 1.572, -0.932)
H11: at (2.039, 0.342, 1.219)
H12: at (0.382, 0.536, 1.760)
H13: at (1.248, -1.089, -0.690)
H14: at (0.921, -1.754, 0.909)
H15: at (-1.425, -0.875, 0.739)
H16: at (-0.534, -2.712, -1.317)
H17: at (-2.050, -2.569, -0.754)
H18: at (-0.994, 0.651, -0.973)